Reaction thermochemistry (calculated, isolated molecules, 298.15 K, ±0.5 kcal/mol):

reaction: reaction enthalpy (kcal/mol)
C=CCCON=O + Cl = CC(Cl)CCON=O: -18.4
C=CCCON=O + O = O=NOCCCCO: -9.0
C=CCCON=O + BrBr = O=NOCCC(Br)CBr: -29.9
C=CCCON=O + ClCl = C=CCC(Cl)ON=O + Cl: -31.4
C=CCCON=O + Cl = O=NOCCCCCl: -15.3
C=CCCON=O + O = CC(O)CCON=O: -13.3
C=CCCON=O + C=CC=C = O=NOCCC1CC=CCC1: -39.4
C=CCCON=O + [H][H] = CCCCON=O: -30.7